Calculated tautomeric equilibria (gas phase, 298.15 K, ±0.02 eV)

tautomer A: tautomer B, ΔH (A to B) (eV), ΔG (A to B) (eV)
O=[N+]([O-])C1CCCCC1[N+](=O)[O-]: O=[N+]([O-])C1CCCCC1=[N+]([O-])O, 0.528, 0.499
O=[N+]([O-])C1CCCCC1[N+](=O)[O-]: [O-][N+](O)=C1CCCCC1=[N+]([O-])O, 0.862, 0.873
C#CC1CC(=O)N(N)C1: C#CC1C=C(O)N(N)C1, 1.033, 1.064
CC(=O)OCNC(=O)C(C)N(C)C: C=C(O)OCNC(O)=C(C)N(C)C, 2.140, 2.129
CC(=O)OCNC(=O)C(C)N(C)C: CC(=O)OCNC(O)=C(C)N(C)C, 1.047, 1.022
CC(=O)OCNC(=O)C(C)N(C)C: C=C(O)OCN=C(O)C(C)N(C)C, 1.701, 1.747
CC(=O)OCNC(=O)C(C)N(C)C: CC(=O)OCN=C(O)C(C)N(C)C, 0.650, 0.641
CCOc1cc(NO)c([Si](C)(C)C)c2c[nH]nc12: CCOc1cc(NO)c([Si](C)(C)C)c2cn[nH]c12, -0.194, -0.200